**Conformers, computed (isolated molecules, atoms numbered as in the SMILES, hydrogens last, from a machine-learned potential, ±0.4 kJ/mol)**

**C=CCCC(=O)OCC#N**

conformer  shape                                                                                       relative energy (kJ/mol)
1          C1-C2-C3-C4 115°; C2-C3-C4-C5 67°; C3-C4-C5-O6 17°; C4-C5-O7-C8 -176°; C5-O7-C8-C9 79°      0.0
2          C1-C2-C3-C4 115°; C2-C3-C4-C5 67°; C3-C4-C5-O6 14°; C4-C5-O7-C8 -179°; C5-O7-C8-C9 -78°     0.2
3          C1-C2-C3-C4 -115°; C2-C3-C4-C5 57°; C3-C4-C5-O6 -123°; C4-C5-O7-C8 -177°; C5-O7-C8-C9 179°  0.7
4          C1-C2-C3-C4 -115°; C2-C3-C4-C5 -67°; C3-C4-C5-O6 -13°; C4-C5-O7-C8 178°; C5-O7-C8-C9 180°   0.7
5          C1-C2-C3-C4 117°; C2-C3-C4-C5 178°; C3-C4-C5-O6 1°; C4-C5-O7-C8 -178°; C5-O7-C8-C9 78°      1.0

19
C=CCCC(=O)OCC#N conformer 1, 0.0 kJ/mol
C 3.079 -0.785 1.400
C 1.766 -0.810 1.178
C 0.824 0.268 1.617
C 0.177 0.993 0.441
C -0.747 0.108 -0.346
O -1.217 -0.936 0.015
O -1.026 0.659 -1.558
C -1.965 -0.076 -2.335
C -3.340 0.174 -1.884
N -4.424 0.388 -1.546
H 3.723 -1.582 1.059
H 3.541 0.033 1.937
H 1.328 -1.646 0.644
H 0.035 -0.160 2.238
H 1.363 0.998 2.221
H -0.429 1.832 0.790
H 0.924 1.405 -0.237
H -1.761 -1.142 -2.279
H -1.851 0.278 -3.355

19
C=CCCC(=O)OCC#N conformer 2, 0.2 kJ/mol
C -1.059 3.094 0.423
C -0.614 1.885 0.758
C -1.498 0.686 0.916
C -1.203 -0.395 -0.119
C 0.152 -1.016 0.064
O 0.859 -0.922 1.030
O 0.497 -1.752 -1.026
C 1.764 -2.392 -0.924
C 2.863 -1.447 -1.154
N 3.733 -0.715 -1.359
H -2.114 3.278 0.258
H -0.386 3.931 0.310
H 0.446 1.729 0.922
H -1.368 0.260 1.912
H -2.541 0.988 0.818
H -1.266 -0.003 -1.134
H -1.930 -1.208 -0.052
H 1.777 -3.152 -1.698
H 1.887 -2.849 0.056

19
C=CCCC(=O)OCC#N conformer 3, 0.7 kJ/mol
C 2.158 0.992 -0.287
C 1.495 0.520 -1.341
C 0.061 0.832 -1.635
C -0.822 -0.420 -1.544
C -0.712 -1.081 -0.200
O -0.394 -2.220 0.015
O -1.016 -0.211 0.796
C -0.864 -0.773 2.097
C -1.207 0.270 3.063
N -1.470 1.073 3.850
H 1.682 1.666 0.415
H 3.188 0.727 -0.104
H 1.996 -0.159 -2.024
H -0.302 1.586 -0.937
H -0.037 1.239 -2.643
H -0.535 -1.161 -2.286
H -1.865 -0.149 -1.709
H -1.520 -1.632 2.224
H 0.163 -1.100 2.249

19
C=CCCC(=O)OCC#N conformer 4, 0.7 kJ/mol
C -1.036 -0.916 3.176
C -0.825 -1.068 1.870
C 0.516 -1.364 1.270
C 1.028 -0.228 0.392
C 0.207 -0.039 -0.851
O -0.610 -0.802 -1.294
O 0.517 1.128 -1.464
C -0.203 1.337 -2.677
C 0.228 2.623 -3.224
N 0.545 3.634 -3.684
H -2.019 -0.695 3.566
H -0.228 -1.016 3.890
H -1.653 -0.969 1.177
H 1.238 -1.540 2.068
H 0.457 -2.272 0.668
H 1.053 0.718 0.933
H 2.050 -0.424 0.061
H -1.274 1.352 -2.488
H 0.007 0.541 -3.389

**C=CCCC(=O)OCC(=C)C**

conformer  shape                                                                                       relative energy (kJ/mol)
1          C1-C2-C3-C4 117°; C2-C3-C4-C5 -58°; C3-C4-C5-O6 124°; C4-C5-O7-C8 178°; C5-O7-C8-C9 -173°   0.0
2          C1-C2-C3-C4 110°; C2-C3-C4-C5 -66°; C3-C4-C5-O6 -52°; C4-C5-O7-C8 -180°; C5-O7-C8-C9 171°   0.1
3          C1-C2-C3-C4 118°; C2-C3-C4-C5 176°; C3-C4-C5-O6 -9°; C4-C5-O7-C8 179°; C5-O7-C8-C9 175°     0.6
4          C1-C2-C3-C4 111°; C2-C3-C4-C5 -67°; C3-C4-C5-O6 -50°; C4-C5-O7-C8 -180°; C5-O7-C8-C9 -180°  0.6
5          C1-C2-C3-C4 -119°; C2-C3-C4-C5 -178°; C3-C4-C5-O6 -5°; C4-C5-O7-C8 179°; C5-O7-C8-C9 174°   0.7

**C=CCCC(=O)OC[C@@H]1CO1**

conformer  shape                                                                                      relative energy (kJ/mol)
1          C1-C2-C3-C4 116°; C2-C3-C4-C5 68°; C3-C4-C5-O6 15°; C4-C5-O7-C8 -178°; C5-O7-C8-C9 79°     0.0
2          C1-C2-C3-C4 110°; C2-C3-C4-C5 -57°; C3-C4-C5-O6 127°; C4-C5-O7-C8 173°; C5-O7-C8-C9 -174°  0.4
3          C1-C2-C3-C4 -109°; C2-C3-C4-C5 65°; C3-C4-C5-O6 51°; C4-C5-O7-C8 180°; C5-O7-C8-C9 -79°    1.2
4          C1-C2-C3-C4 1°; C2-C3-C4-C5 70°; C3-C4-C5-O6 44°; C4-C5-O7-C8 180°; C5-O7-C8-C9 -175°      1.7
5          C1-C2-C3-C4 116°; C2-C3-C4-C5 -59°; C3-C4-C5-O6 123°; C4-C5-O7-C8 179°; C5-O7-C8-C9 85°    2.4

**C=CCCC(=O)OCC=O**

conformer  shape                                                                                      relative energy (kJ/mol)
1          C1-C2-C3-C4 115°; C2-C3-C4-C5 68°; C3-C4-C5-O6 12°; C4-C5-O7-C8 -172°; C5-O7-C8-C9 74°     0.0
2          C1-C2-C3-C4 -3°; C2-C3-C4-C5 72°; C3-C4-C5-O6 21°; C4-C5-O7-C8 177°; C5-O7-C8-C9 -77°      1.3
3          C1-C2-C3-C4 -2°; C2-C3-C4-C5 -70°; C3-C4-C5-O6 -36°; C4-C5-O7-C8 173°; C5-O7-C8-C9 -74°    1.5
4          C1-C2-C3-C4 -118°; C2-C3-C4-C5 -177°; C3-C4-C5-O6 93°; C4-C5-O7-C8 171°; C5-O7-C8-C9 -74°  2.5
5          C1-C2-C3-C4 117°; C2-C3-C4-C5 -60°; C3-C4-C5-O6 125°; C4-C5-O7-C8 -175°; C5-O7-C8-C9 75°   2.6

**C=CCCC(=O)OCCC#N**

conformer  shape                                                                                     relative energy (kJ/mol)
1          C1-C2-C3-C4 123°; C2-C3-C4-C5 -59°; C3-C4-C5-O6 112°; C4-C5-O7-C8 176°; C5-O7-C8-C9 -80°  0.0
2          C1-C2-C3-C4 -6°; C2-C3-C4-C5 -68°; C3-C4-C5-O6 -42°; C4-C5-O7-C8 -179°; C5-O7-C8-C9 77°   1.5
3          C1-C2-C3-C4 -11°; C2-C3-C4-C5 -60°; C3-C4-C5-O6 129°; C4-C5-O7-C8 173°; C5-O7-C8-C9 -79°  2.8
4          C1-C2-C3-C4 110°; C2-C3-C4-C5 -64°; C3-C4-C5-O6 -57°; C4-C5-O7-C8 -178°; C5-O7-C8-C9 79°  3.5

**C=CCCC(=O)OCCC(=O)O**

conformer  shape                                                                                     relative energy (kJ/mol)
1          C1-C2-C3-C4 -6°; C2-C3-C4-C5 -61°; C3-C4-C5-O6 137°; C4-C5-O7-C8 175°; C5-O7-C8-C9 -77°   0.0
2          C1-C2-C3-C4 1°; C2-C3-C4-C5 -69°; C3-C4-C5-O6 -40°; C4-C5-O7-C8 -177°; C5-O7-C8-C9 172°   1.4
3          C1-C2-C3-C4 110°; C2-C3-C4-C5 -69°; C3-C4-C5-O6 -40°; C4-C5-O7-C8 179°; C5-O7-C8-C9 -79°  2.5
4          C1-C2-C3-C4 119°; C2-C3-C4-C5 178°; C3-C4-C5-O6 3°; C4-C5-O7-C8 180°; C5-O7-C8-C9 81°     2.9
5          C1-C2-C3-C4 2°; C2-C3-C4-C5 70°; C3-C4-C5-O6 40°; C4-C5-O7-C8 180°; C5-O7-C8-C9 80°       3.1